Proton affinities, computed (isolated molecules, 298.15 K, from a machine-learned potential, ±0.5 kcal/mol):

**O=CC(=O)C=O**

{"ion_formed": "O=CC(=O)C=[OH+]", "atom": "O", "proton_affinity_kcal_per_mol": 175.6}
{"ion_formed": "O=CC(=[OH+])C=O", "atom": "O", "proton_affinity_kcal_per_mol": 169.3}

**COc1ccc(CC#N)cc1**

{"ion_formed": "COc1ccc(CC#[NH+])cc1", "atom": "N", "proton_affinity_kcal_per_mol": 194.2}
{"ion_formed": "C[OH+]c1ccc(CC#N)cc1", "atom": "O", "proton_affinity_kcal_per_mol": 183.5}

**NC(Cc1ccccc1)C(=O)NCS**

{"ion_formed": "[NH3+]C(Cc1ccccc1)C(=O)NCS", "atom": "N", "proton_affinity_kcal_per_mol": 224.0}
{"ion_formed": "NC(Cc1ccccc1)C(=[OH+])NCS", "atom": "O", "proton_affinity_kcal_per_mol": 222.1}
{"ion_formed": "NC(Cc1ccccc1)C(=O)NC[SH2+]", "atom": "S", "proton_affinity_kcal_per_mol": 205.4}

**CC(C)(C)CC(O)C(O)C1CO1**

{"ion_formed": "CC(C)(C)CC([OH2+])C(O)C1CO1", "atom": "O", "proton_affinity_kcal_per_mol": 205.7}
{"ion_formed": "CC(C)(C)CC(O)C(O)C1C[OH+]1", "atom": "O", "proton_affinity_kcal_per_mol": 205.7}
{"ion_formed": "CC(C)(C)CC(O)C([OH2+])C1CO1", "atom": "O", "proton_affinity_kcal_per_mol": 200.5}

**CC(C)(C)c1cc(O)c(Br)o1**

{"ion_formed": "CC(C)(C)c1cc([OH2+])c(Br)o1", "atom": "O", "proton_affinity_kcal_per_mol": 174.4}

**c1ccc(-c2cccc(OCC3CC3)c2)cc1**

{"ion_formed": "c1ccc(-c2cccc([OH+]CC3CC3)c2)cc1", "atom": "O", "proton_affinity_kcal_per_mol": 197.8}